Proton affinities (calculated, isolated molecules, 298.15 K, ±0.03 eV):

CC(C)c1ccc2cccc(N)c2c1:

ion formed	atom	proton affinity (eV)
CC(C)c1ccc2cccc([NH3+])c2c1	N	9.328

CC(C)c1cccc2ccc(C#N)cc12:

ion formed	atom	proton affinity (eV)
CC(C)c1cccc2ccc(C#[NH+])cc12	N	8.646

CC(C)c1cccc2ccc(C(=O)O)cc12:

ion formed	atom	proton affinity (eV)
CC(C)c1cccc2ccc(C(O)=[OH+])cc12	O	8.815